One bond to hydrogen stretched or pressed, computed positions (Å) and forces (eV/Å, ±0.009). Atoms in the order of the SMILES, hydrogens last

molecule	bond	relaxed length (Å)	length (Å)	force on H, away from its neighbour (eV/Å)	energy above the relaxed shape (eV)
CC(=O)O/C=C\N(C)COC(C)=O	C1–H16	1.089	1.199	-2.663	0.161
C=C[C@@H](S)S/C=C/CC(=O)O	C2–H14	1.084	0.997	3.858	0.154
NC(=O)C(=O)CCC(=O)CO	N1–H12	1.004	1.305	-5.838	1.186
O=[N+]([O-])N[C@@H]1CCC[C@@H](Cl)C1	C5–H13	1.093	1.420	-4.343	0.968
O=[N+]([O-])c1ccc(CC#CCCl)cc1	C11–H19	1.086	0.957	6.413	0.364
CC/C=C/C=C\C=C\[N+](=O)[O-]	C1–H13	1.090	1.307	-3.936	0.525
C/C=C\C(=O)CCC#N	C3–H14	1.084	1.407	-4.677	1.026

## CC(=O)O/C=C\N(C)COC(C)=O

atom x y z Fx Fy Fz
C1 -2.542 -0.062 2.128 0.284 1.384 1.881
C2 -2.375 0.789 0.907 0.086 0.058 0.136
O3 -3.254 1.292 0.265 -0.058 -0.001 -0.031
O4 -1.052 0.952 0.623 -0.001 -0.016 -0.014
C5 -0.739 1.804 -0.423 0.004 -0.016 0.012
C6 0.496 1.899 -0.925 -0.016 -0.010 0.008
N7 1.682 1.252 -0.576 -0.004 0.004 0.010
C8 2.646 1.143 -1.662 -0.003 0.021 -0.023
C9 1.627 0.125 0.281 0.004 -0.015 -0.021
O10 1.014 -0.989 -0.429 0.002 0.009 0.017
C11 0.372 -1.891 0.327 0.008 0.016 -0.035
C12 -0.353 -2.888 -0.527 -0.005 -0.018 -0.015
O13 0.370 -1.879 1.533 -0.001 0.005 0.035
H14 -3.550 -0.462 2.147 0.021 0.064 0.080
H15 -1.798 -0.854 2.154 0.031 0.047 0.083
H16 -2.379 0.631 3.093 -0.355 -1.534 -2.148
H17 -1.550 2.406 -0.794 -0.003 0.008 -0.001
H18 0.614 2.623 -1.719 0.006 0.011 -0.009
H19 3.605 0.832 -1.253 -0.001 -0.008 0.001
H20 2.335 0.426 -2.427 0.010 0.007 0.012
H21 2.775 2.119 -2.126 -0.005 -0.018 0.003
H22 2.639 -0.173 0.545 0.004 -0.002 0.007
H23 1.047 0.326 1.171 -0.004 -0.001 0.001
H24 0.296 -3.249 -1.320 -0.005 -0.001 0.008
H25 -1.205 -2.396 -0.995 0.002 0.008 0.002
H26 -0.699 -3.710 0.089 0.002 -0.002 0.001

## C=C[C@@H](S)S/C=C/CC(=O)O

atom x y z Fx Fy Fz
C1 1.524 2.603 -0.699 0.009 -0.049 -0.037
C2 1.932 2.069 0.452 0.064 -1.970 -3.151
C3 2.411 0.665 0.579 -0.003 -0.025 -0.064
S4 4.080 0.561 1.277 0.012 0.010 -0.001
S5 1.317 -0.340 1.634 -0.009 -0.014 0.015
C6 -0.190 -0.210 0.746 0.005 0.026 -0.007
C7 -0.992 -1.260 0.560 0.005 -0.030 0.003
C8 -2.341 -1.139 -0.070 -0.017 -0.006 -0.001
C9 -2.557 -2.150 -1.167 -0.030 0.030 0.008
O10 -1.886 -3.124 -1.371 0.026 -0.026 -0.009
O11 -3.644 -1.842 -1.905 -0.003 -0.006 -0.002
H12 1.536 2.032 -1.617 -0.004 0.005 -0.020
H13 1.179 3.626 -0.750 0.000 0.001 0.001
H14 1.911 2.598 1.297 -0.072 2.053 3.266
H15 2.486 0.192 -0.400 0.005 -0.021 -0.009
H16 3.769 1.139 2.444 -0.002 0.000 0.009
H17 -0.473 0.782 0.410 0.001 0.002 0.002
H18 -0.680 -2.247 0.876 -0.002 -0.003 0.002
H19 -2.511 -0.140 -0.471 0.000 0.009 -0.001
H20 -3.134 -1.315 0.663 0.012 0.006 -0.006
H21 -3.734 -2.545 -2.561 0.003 0.003 0.005

## NC(=O)C(=O)CCC(=O)CO

atom x y z Fx Fy Fz
N1 3.457 -0.869 -0.528 -2.759 -3.420 -2.929
C2 2.789 -0.084 0.334 -0.206 -0.381 -0.343
O3 3.279 0.739 1.082 0.100 0.100 0.081
C4 1.273 -0.322 0.308 0.111 0.026 0.006
O5 0.807 -1.199 -0.385 -0.136 -0.055 -0.036
C6 0.448 0.581 1.178 -0.041 -0.035 -0.038
C7 -1.028 0.258 1.052 0.030 -0.007 -0.011
C8 -1.546 0.520 -0.340 -0.026 -0.018 0.029
O9 -1.053 1.348 -1.075 0.019 0.028 -0.027
C10 -2.738 -0.280 -0.802 0.002 0.006 -0.010
O11 -3.193 0.148 -2.052 -0.022 -0.031 0.023
H12 2.790 -1.720 -1.258 2.811 3.866 3.358
H13 4.454 -0.799 -0.592 0.097 -0.111 -0.120
H14 0.659 1.609 0.882 0.008 0.002 -0.004
H15 0.805 0.485 2.203 0.009 0.001 0.016
H16 -1.607 0.886 1.732 -0.016 0.013 0.014
H17 -1.232 -0.778 1.321 -0.001 -0.006 0.003
H18 -3.532 -0.193 -0.054 -0.010 0.001 0.006
H19 -2.429 -1.330 -0.829 0.002 -0.011 -0.001
H20 -2.551 0.806 -2.348 0.026 0.033 -0.016

## O=[N+]([O-])N[C@@H]1CCC[C@@H](Cl)C1

atom x y z Fx Fy Fz
O1 0.895 -3.021 0.926 0.043 0.033 0.067
N2 1.618 -2.240 1.518 -0.070 -0.196 0.008
O3 2.569 -2.524 2.229 0.018 0.041 -0.006
N4 1.316 -0.899 1.419 -0.124 0.010 -0.404
C5 0.554 -0.459 0.250 1.064 -1.937 -2.542
C6 0.926 0.994 -0.019 0.079 -0.178 -0.250
C7 0.126 1.550 -1.192 -0.024 -0.005 0.017
C8 -1.373 1.413 -0.951 0.021 -0.003 -0.013
C9 -1.769 -0.019 -0.630 0.014 -0.027 -0.025
Cl10 -1.585 -1.047 -2.100 -0.067 0.009 -0.019
C11 -0.941 -0.595 0.508 0.115 -0.214 -0.297
H12 2.154 -0.381 1.644 0.002 -0.007 -0.050
H13 0.909 -1.260 -0.867 -1.100 2.457 3.408
H14 0.721 1.584 0.880 -0.035 -0.019 0.043
H15 1.996 1.069 -0.224 -0.011 0.001 0.009
H16 0.380 2.597 -1.348 0.002 0.023 0.003
H17 0.395 1.014 -2.104 0.014 -0.014 0.016
H18 -1.662 2.026 -0.092 -0.004 0.007 0.006
H19 -1.938 1.767 -1.812 -0.003 0.004 0.006
H20 -2.827 -0.079 -0.388 0.011 0.002 0.008
H21 -1.184 -0.033 1.415 0.061 0.015 0.005
H22 -1.199 -1.638 0.677 -0.005 -0.006 0.013

## O=[N+]([O-])c1ccc(CC#CCCl)cc1

atom x y z Fx Fy Fz
O1 3.110 -3.605 0.511 -0.002 -0.003 0.008
N2 2.544 -3.161 -0.477 -0.004 -0.003 -0.018
O3 2.485 -3.725 -1.559 -0.001 0.000 0.009
C4 1.888 -1.853 -0.355 0.020 -0.016 0.003
C5 1.249 -1.320 -1.463 -0.004 -0.026 -0.046
C6 0.642 -0.080 -1.342 -0.005 0.014 0.001
C7 0.675 0.615 -0.134 0.008 -0.003 0.023
C8 -0.004 1.959 -0.009 -0.010 0.003 0.003
C9 -1.424 1.825 0.316 0.000 -0.006 -0.007
C10 -2.594 1.691 0.573 0.050 0.080 0.004
C11 -4.003 1.533 0.885 1.635 5.975 -0.114
Cl12 -5.044 2.306 -0.351 -0.024 0.027 -0.026
C13 1.322 0.048 0.962 0.015 -0.018 -0.009
C14 1.937 -1.193 0.861 -0.014 0.022 0.020
H15 1.239 -1.871 -2.391 -0.001 0.015 0.023
H16 0.136 0.354 -2.194 -0.005 0.001 -0.010
H17 0.093 2.509 -0.946 0.001 0.005 -0.009
H18 0.488 2.552 0.762 0.010 0.001 0.009
H19 -4.249 0.609 0.912 -1.695 -6.184 0.124
H20 -4.249 1.998 1.834 0.025 0.104 0.014
H21 1.348 0.580 1.903 0.000 0.009 0.003
H22 2.446 -1.646 1.696 0.001 0.003 -0.002

## CC/C=C/C=C\C=C\[N+](=O)[O-]

atom x y z Fx Fy Fz
C1 -1.859 0.268 2.616 3.025 1.276 0.461
C2 -2.621 1.103 1.601 0.235 0.094 0.021
C3 -2.000 1.179 0.242 0.005 -0.002 -0.017
C4 -0.854 0.588 -0.134 0.003 0.002 -0.021
C5 -0.330 0.726 -1.477 -0.002 -0.008 0.019
C6 0.806 0.175 -1.960 0.002 0.002 0.012
C7 1.699 -0.661 -1.195 -0.003 -0.003 -0.014
C8 2.813 -1.185 -1.716 0.008 0.005 -0.013
N9 3.682 -2.019 -0.913 -0.019 -0.004 0.026
O10 3.384 -2.243 0.253 0.007 0.001 -0.007
O11 4.680 -2.452 -1.478 0.008 -0.001 -0.008
H12 -2.380 0.266 3.571 0.178 0.082 0.055
H13 -0.658 0.745 2.815 -3.610 -1.458 -0.581
H14 -1.761 -0.765 2.285 0.196 0.068 0.020
H15 -2.744 2.123 1.976 -0.005 -0.009 0.003
H16 -3.637 0.715 1.490 -0.008 -0.056 0.031
H17 -2.534 1.770 -0.496 -0.001 -0.003 0.013
H18 -0.301 -0.006 0.580 -0.008 0.004 0.004
H19 -0.918 1.336 -2.153 -0.009 0.008 -0.011
H20 1.076 0.367 -2.990 -0.001 -0.001 -0.003
H21 1.483 -0.889 -0.161 -0.004 0.001 0.015
H22 3.175 -1.061 -2.723 0.003 0.000 -0.006

## C/C=C\C(=O)CCC#N

atom x y z Fx Fy Fz
C1 -0.083 1.579 2.700 -0.099 0.016 -0.017
C2 1.093 1.250 1.843 0.413 -0.059 -0.162
C3 1.101 0.630 0.654 3.552 -0.597 -1.652
C4 -0.085 0.133 -0.075 0.208 -0.202 -0.338
O5 -1.233 0.423 0.206 0.089 0.069 0.093
C6 0.217 -0.789 -1.239 -0.044 -0.026 -0.006
C7 -1.059 -1.235 -1.942 0.025 0.002 0.017
C8 -0.767 -2.145 -3.048 0.015 -0.053 -0.060
N9 -0.512 -2.865 -3.917 -0.013 0.055 0.061
H10 -0.289 2.650 2.641 0.013 -0.026 -0.007
H11 -0.977 1.051 2.391 -0.003 0.006 0.012
H12 0.146 1.357 3.741 0.014 -0.010 -0.012
H13 2.059 1.545 2.237 -0.030 0.000 0.010
H14 2.340 0.387 0.032 -4.125 0.796 2.055
H15 0.883 -0.272 -1.932 0.002 0.002 0.011
H16 0.778 -1.649 -0.866 0.004 0.021 0.000
H17 -1.600 -0.373 -2.324 -0.016 0.017 -0.013
H18 -1.724 -1.733 -1.239 -0.007 -0.013 0.008